Conformers (calculated, isolated molecules, atoms numbered as in the SMILES, hydrogens last, machine-learned potential, ±0.1 kcal/mol):

COOC(C)=O

conformer,shape,ΔE (kcal/mol)
1,C1-O2-O3-C4 90°; O2-O3-C4-C5 177°,0.00
2,C1-O2-O3-C4 130°; O2-O3-C4-C5 -1°,1.70

C#CCCC(=O)OO[N+](=O)[O-]

conformer,shape,ΔE (kcal/mol)
1,C2-C3-C4-C5 180°; C3-C4-C5-O6 -4°; C4-C5-O7-O8 -178°; C5-O7-O8-N9 -82°; O7-O8-N9-O10 1°,0.00
2,C2-C3-C4-C5 -69°; C3-C4-C5-O6 -31°; C4-C5-O7-O8 179°; C5-O7-O8-N9 -81°; O7-O8-N9-O10 1°,0.25
3,C2-C3-C4-C5 66°; C3-C4-C5-O6 36°; C4-C5-O7-O8 -174°; C5-O7-O8-N9 -82°; O7-O8-N9-O10 -180°,0.34
4,C2-C3-C4-C5 57°; C3-C4-C5-O6 -127°; C4-C5-O7-O8 -176°; C5-O7-O8-N9 -82°; O7-O8-N9-O10 -180°,1.22
5,C2-C3-C4-C5 62°; C3-C4-C5-O6 -108°; C4-C5-O7-O8 180°; C5-O7-O8-N9 82°; O7-O8-N9-O10 0°,1.31

C=CCC(=O)OO[N+](=O)[O-]

conformer,shape,ΔE (kcal/mol)
1,C1-C2-C3-C4 128°; C2-C3-C4-O5 22°; C3-C4-O6-O7 -180°; C4-O6-O7-N8 81°; O6-O7-N8-O9 -1°,0.00
2,C1-C2-C3-C4 129°; C2-C3-C4-O5 21°; C3-C4-O6-O7 -173°; C4-O6-O7-N8 -82°; O6-O7-N8-O9 180°,0.10
3,C1-C2-C3-C4 127°; C2-C3-C4-O5 41°; C3-C4-O6-O7 -174°; C4-O6-O7-N8 -82°; O6-O7-N8-O9 -180°,0.14
4,C1-C2-C3-C4 -4°; C2-C3-C4-O5 75°; C3-C4-O6-O7 -176°; C4-O6-O7-N8 -82°; O6-O7-N8-O9 -179°,0.82
5,C1-C2-C3-C4 -113°; C2-C3-C4-O5 60°; C3-C4-O6-O7 177°; C4-O6-O7-N8 81°; O6-O7-N8-O9 -1°,0.96

CC(=O)CC(=O)OO[N+](=O)[O-]

conformer,shape,ΔE (kcal/mol)
1,C1-C2-C4-C5 -41°; C2-C4-C5-O6 82°; C4-C5-O7-O8 -180°; C5-O7-O8-N9 -81°; O7-O8-N9-O10 -179°,0.00
2,C1-C2-C4-C5 -71°; C2-C4-C5-O6 17°; C4-C5-O7-O8 179°; C5-O7-O8-N9 81°; O7-O8-N9-O10 179°,0.42
3,C1-C2-C4-C5 -177°; C2-C4-C5-O6 96°; C4-C5-O7-O8 174°; C5-O7-O8-N9 83°; O7-O8-N9-O10 179°,0.47
4,C1-C2-C4-C5 60°; C2-C4-C5-O6 15°; C4-C5-O7-O8 179°; C5-O7-O8-N9 81°; O7-O8-N9-O10 179°,0.63

CC(=O)OCC(=O)OO[N+](=O)[O-]

conformer,shape,ΔE (kcal/mol)
1,C1-C2-O4-C5 -177°; C2-O4-C5-C6 69°; O4-C5-C6-O7 16°; C5-C6-O8-O9 -179°; C6-O8-O9-N10 81°,0.00
2,C1-C2-O4-C5 -176°; C2-O4-C5-C6 72°; O4-C5-C6-O7 9°; C5-C6-O8-O9 -173°; C6-O8-O9-N10 -83°,0.25
3,C1-C2-O4-C5 -180°; C2-O4-C5-C6 67°; O4-C5-C6-O7 -162°; C5-C6-O8-O9 -178°; C6-O8-O9-N10 -82°,0.82
4,C1-C2-O4-C5 -177°; C2-O4-C5-C6 74°; O4-C5-C6-O7 -169°; C5-C6-O8-O9 174°; C6-O8-O9-N10 82°,1.30
5,C1-C2-O4-C5 -180°; C2-O4-C5-C6 179°; O4-C5-C6-O7 5°; C5-C6-O8-O9 178°; C6-O8-O9-N10 81°,2.00

peroxyacetyl nitrate, CC(=O)OO[N+](=O)[O-]

conformer,shape,ΔE (kcal/mol)
1,C1-C2-O4-O5 -178°; C2-O4-O5-N6 -81°; O4-O5-N6-O7 0°,0.00
2,C1-C2-O4-O5 0°; C2-O4-O5-N6 93°; O4-O5-N6-O7 172°,3.33